Bond strengths of COP(=O)(OC)OCc1ccccc1 (calculated, isolated molecules, 298.15 K, from a machine-learned potential, ±2 kJ/mol):

bond,radicals formed,bond dissociation enthalpy (kJ/mol)
C-O,COP([O])(=O)OC + [CH2]c1ccccc1,334
C-H,COP(=O)(OC)O[CH]c1ccccc1 + [H],364
C-O,[CH3] + COP([O])(=O)OCc1ccccc1,380
C-H,[CH2]OP(=O)(OC)OCc1ccccc1 + [H],418
C-C,[CH2]OP(=O)(OC)OC + [c]1ccccc1,432
C-H,COP(=O)(OC)OCc1c[c]ccc1 + [H],472
C-H,COP(=O)(OC)OCc1cc[c]cc1 + [H],472
C-H,COP(=O)(OC)OCc1[c]cccc1 + [H],472
O-P,C[O] + CO[P](=O)OCc1ccccc1,474
O-P,CO[P](=O)OC + [O]Cc1ccccc1,475